Acidities (calculated, gas phase, 298.15 K, machine-learned potential, ±2 kJ/mol)

**C1CCC23OCNC2CCCC3C1**

ion formed: atom, deprotonation enthalpy (kJ/mol)
C1CCC23OC[N-]C2CCCC3C1: N, 1599

**CC(=O)Oc1ccc(C=O)nn1**

[CH2-]C(=O)Oc1ccc(C=O)nn1: C, 1451

**C=Cc1ccc(NC(C)=O)nn1**

C=Cc1ccc([N-]C(C)=O)nn1: N, 1439
C=Cc1ccc(NC([CH2-])=O)nn1: C, 1500